# Enthalpies of isomers, computed (isolated molecules, 298.15 K)

## C7H12O3S2 (±0.2 kcal/mol)

isomer	relative enthalpy (kcal/mol)
CS[C@H]1CC[C@H](S(C)(=O)=O)C1=O	0.0
CS[C@H]1CC[C@@H](S(C)(=O)=O)C1=O	1.9

## C6H8O4 (±0.5 kcal/mol)

isomer	relative enthalpy (kcal/mol)
O=C(O)C/C=C/CC(=O)O	0.0
C/C(O)=C/C(=O)CC(=O)O	0.3
CCC(=O)C(=O)CC(=O)O	7.0
CC(=O)/C=C(\O)OC(C)=O	7.5
COC(=O)/C=C/CC(=O)O	9.5
COC(=O)/C(O)=C/C(C)=O	15.7
COC(=O)/C=C/OC(C)=O	16.2
COC(=O)CC(=O)/C=C\O	17.6
O=C(O)C/C=C\C(=O)CO	18.0
CC(=O)CC(=O)C(=O)CO	26.7
O=CCC(=O)C(=O)CCO	33.1
COCC(=O)/C=C(\O)C=O	42.5